Enthalpies of isomers (calculated, isolated molecules, 298.15 K, machine-learned potential, ±1.2 kJ/mol)

C12H23NO

isomer: enthalpy above the lowest of these (kJ/mol)
C1CCO[C@H]2CCCCCN[C@H]2CC1: 0
C1CCN[C@H]2CCCCCO[C@@H]2CC1: 10

C15H20FNO5S2

COC(=O)[C@H]1CC[C@@H](F)[C@H](OCc2cc(S)cc(S(C)(=O)=O)c2)N1: 2
COC(=O)[C@H]1CC[C@H](F)[C@H](OCc2cc(S)cc(S(C)(=O)=O)c2)N1: 0
COC(=O)[C@H]1CC[C@@H](F)[C@@H](OCc2cc(S)cc(S(C)(=O)=O)c2)N1: 3
COC(=O)[C@H]1CC[C@H](F)[C@@H](OCc2cc(S)cc(S(C)(=O)=O)c2)N1: 9